**Computed electron affinities of radicals (isolated molecules, 298.15 K, ±1.9 kJ/mol)**

radical	anion	electron affinity (kJ/mol)
CSCC[C](C)C#N	CSCC[C-](C)C#N	132.4
CS(=O)[C]1CN1	CS(=O)[C-]1CN1	166.4
CS(=O)C1C[N]1	CS(=O)C1C[N-]1	184.1
[CH2]S(=O)C1CN1	[CH2-]S(=O)C1CN1	195.7
COC(=O)[CH]C(O)CO	COC(=O)[CH-]C(O)CO	212.9
N#C[C]1SSCC1F	N#C[C-]1SSCC1F	233.1
COC(=O)CC(O)C[O]	COC(=O)CC(O)C[O-]	242.6
COC(=O)CC([O])CO	COC(=O)CC([O-])CO	266.8
Cc1ccc(C([NH])=O)o1	Cc1ccc(C([NH-])=O)o1	283.3
N#Cc1cncc([S])c1	N#Cc1cncc([S-])c1	306.0
CC(=S)C([NH])=O	CC(=S)C([NH-])=O	312.2